**Reaction thermochemistry, calculated (gas phase, 298.15 K, machine-learned potential, ±0.03 eV)**

reaction,reaction enthalpy (eV)
C=Cc1cccc(SC)c1 + ClCl (chlorine) → C=Cc1cc(Cl)cc(SC)c1 + Cl (hydrogen chloride),-1.287
C=Cc1cccc(SC)c1 + O[N+](=O)[O-] (nitric acid) → C=Cc1cc(SC)ccc1[N+](=O)[O-] + O (water),-1.172
C=Cc1cccc(SC)c1 + C (methane) → C=C (ethylene) + CSc1cccc(C)c1,0.333
C=Cc1cccc(SC)c1 + BrBr (bromine) → CSc1cccc(C(Br)CBr)c1,-1.116
C=Cc1cccc(SC)c1 + Br (hydrogen bromide) → CSc1cccc(CCBr)c1,-0.663
C=Cc1cccc(SC)c1 + ClCl (chlorine) → C=Cc1cccc(SCCl)c1 + Cl (hydrogen chloride),-1.157
C=Cc1cccc(SC)c1 + O[N+](=O)[O-] (nitric acid) → C=Cc1cccc(SC)c1[N+](=O)[O-] + O (water),-1.055
C=Cc1cccc(SC)c1 + ClCl (chlorine) → C=Cc1cccc(SC)c1Cl + Cl (hydrogen chloride),-1.164